A relaxed molecule, calculated positions (Å). Atoms in the order of the SMILES, hydrogens last

Positions:
N1 3.254 3.432 0.083
C2 2.463 2.301 0.293
C3 2.694 1.126 -0.423
C4 1.868 0.024 -0.252
C5 0.791 0.059 0.628
C6 -0.139 -1.112 0.751
C7 -0.545 -1.446 2.183
O8 0.149 -1.468 3.166
N9 -1.891 -1.770 2.157
C10 -2.507 -1.597 0.928
O11 -3.650 -1.884 0.683
C12 -1.479 -0.960 0.002
C13 -1.499 -1.518 -1.389
C14 -0.963 -0.670 -2.511
C15 -2.438 -0.939 -2.402
C16 0.566 1.236 1.344
C17 1.385 2.342 1.181
H18 3.276 4.071 0.861
H19 4.182 3.232 -0.251
H20 3.524 1.077 -1.117
H21 2.066 -0.879 -0.815
H22 0.367 -2.008 0.378
H23 -2.382 -2.111 2.969
H24 -1.736 0.104 -0.039
H25 -1.315 -2.584 -1.454
H26 -0.605 0.317 -2.256
H27 -0.416 -1.162 -3.300
H28 -3.079 -0.134 -2.075
H29 -2.887 -1.612 -3.114
H30 -0.253 1.291 2.051
H31 1.194 3.243 1.748

Bonds of each atom but hydrogen, with their lengths:
N1: C2 1.396, H18 1.007, H19 1.006
C2: N1 1.396, C3 1.395, C17 1.397
C3: C2 1.395, C4 1.388, H20 1.083
C4: C3 1.388, C5 1.391, H21 1.082
C5: C4 1.391, C6 1.500, C16 1.396
C6: C5 1.500, C7 1.525, C12 1.543, H22 1.095
C7: C6 1.525, O8 1.203, N9 1.385
O8: C7 1.203
N9: C7 1.385, C10 1.386, H23 1.008
C10: N9 1.386, O11 1.204, C12 1.523
O11: C10 1.204
C12: C6 1.543, C10 1.523, C13 1.499, H24 1.095
C13: C12 1.499, C14 1.505, C15 1.498, H25 1.084
C14: C13 1.505, C15 1.503, H26 1.080, H27 1.079
C15: C13 1.498, C14 1.503, H28 1.080, H29 1.078
C16: C5 1.396, C17 1.386, H30 1.083
C17: C2 1.397, C16 1.386, H31 1.082

Double bonds: C7=O8, C10=O11
Aromatic bonds: C2:C3, C2:C17, C3:C4, C4:C5, C5:C16, C16:C17

SMILES: Nc1ccc([C@H]2C(=O)NC(=O)[C@@H]2C2CC2)cc1